Computed tautomers (isolated molecules, 298.15 K, ±0.014 to 0.03 eV)

| tautomer A | tautomer B | ΔH (A to B) (eV) | ΔG (A to B) (eV) | B at equilibrium (%) |
| --- | --- | --- | --- | --- |
| C=C(O)NC(N)C(O)=NCNC(C)=O | CC(=O)NCNC(=O)C(N)NC(C)=O | -1.780 | -1.832 | >99 |
| C=C(O)NC(N)C(O)=NCN=C(C)O | CC(=O)NCNC(=O)C(N)NC(C)=O | -2.269 | -2.346 | >99 |
| CC(=O)NC(=N)C(O)NCN=C(C)O | CC(=O)NCNC(=O)C(N)NC(C)=O | -1.405 | -1.423 | >99 |
| CC(=O)N=C(N)C(O)NCNC(C)=O | CC(=O)NCNC(=O)C(N)NC(C)=O | -0.641 | -0.727 | >99 |
| C=C(O)c1ccc2cccc(C(C)(C)C)c2c1 | CC(=O)c1ccc2cccc(C(C)(C)C)c2c1 | -0.531 | -0.545 | >99 |
| C=C(O)Oc1cc(N(C)C)ccn1 | CC(=O)Oc1cc(N(C)C)ccn1 | -0.851 | -0.896 | >99 |
| COC(O)=CNCSC | COC(=O)CNCSC | -1.192 | -1.146 | >99 |
| CSC(=N)C(O)OC=C(N)O | CSC(N)C(=O)OCC(N)=O | -1.880 | -1.852 | >99 |
| CSC(N)=C(O)OCC(=N)O | CSC(N)C(=O)OCC(N)=O | -1.581 | -1.555 | >99 |
| CSC(=N)C(O)OCC(N)=O | CSC(N)C(=O)OCC(N)=O | -0.780 | -0.756 | >99 |
| CSC(N)C(=O)OC=C(N)O | CSC(N)C(=O)OCC(N)=O | -1.210 | -1.175 | >99 |
| CSC=C(S)OCc1ccc(F)cc1 | CSCC(=S)OCc1ccc(F)cc1 | -0.530 | -0.539 | >99 |
| O=C(O)OC=CO | O=CCOC(=O)O | -0.268 | -0.259 | >99 |
| CS(=O)(=O)CSC=CO | CS(=O)(=O)CSCC=O | -0.217 | -0.218 | >99 |
| OCN1CCC(S)C=C1O | O=C1CC(S)CCN1CO | -0.948 | -0.950 | >99 |
| NC(O)=C1CC(=[N+]([O-])O)CCC1=O | NC(=O)C1CC([N+](=O)[O-])CCC1=O | -0.574 | -0.587 | >99 |
| N=C(O)C1CC([N+](=O)[O-])CC=C1O | NC(=O)C1CC([N+](=O)[O-])CCC1=O | -0.936 | -0.972 | >99 |
| NC(O)=C1CC([N+](=O)[O-])CC=C1O | NC(=O)C1CC([N+](=O)[O-])CCC1=O | -1.055 | -1.068 | >99 |
| NC(=O)C1=C(O)CCC(=[N+]([O-])O)C1 | NC(=O)C1CC([N+](=O)[O-])CCC1=O | -0.377 | -0.397 | >99 |
| N=CCC=C(O)O | N=CCCC(=O)O | -0.932 | -0.959 | >99 |
| NC=CC=C(O)O | N=CCCC(=O)O | -0.849 | -0.887 | >99 |
| NC=CCC(=O)O | N=CCCC(=O)O | -0.055 | -0.065 | 93 |
| C#CCN(C)C(O)=Cc1ccccc1 | C#CCN(C)C(=O)Cc1ccccc1 | -0.849 | -0.870 | >99 |